Heats of reaction (calculated, gas phase, 298.15 K, ±0.6 kcal/mol):

| reaction | type | heat of reaction (kcal/mol) |
| --- | --- | --- |
| NCOc1ccco1 + nitric acid, O[N+](=O)[O-] → NCOc1ccc([N+](=O)[O-])o1 + water, O | nitration of the aromatic ring with nitric acid | -27.6 |
| NCOc1ccco1 + chlorine, ClCl → NCOc1cc(Cl)co1 + hydrogen chloride, Cl | chlorination of the aromatic ring | -26.4 |
| NCOc1cncnn1 + nitric acid, O[N+](=O)[O-] → NCOc1nncnc1[N+](=O)[O-] + water, O | nitration of the aromatic ring with nitric acid | -21.6 |
| NCOc1cncnn1 + chlorine, ClCl → NCOc1nncnc1Cl + hydrogen chloride, Cl | chlorination of the aromatic ring | -29.3 |
| NCS(=O)(=O)C1(F)CN1 + chlorine, ClCl → NCS(=O)(=O)C1(F)NC1Cl + hydrogen chloride, Cl | chlorination of a saturated carbon | -25.3 |
| NCS(=O)(=O)C1(F)CN1 + chlorine, ClCl → NC(Cl)S(=O)(=O)C1(F)CN1 + hydrogen chloride, Cl | chlorination of a saturated carbon | -26.7 |